# Calculated reaction energies (gas phase, 298.15 K, machine-learned potential, ±3 kJ/mol)

reaction	heat of reaction (kJ/mol)	Gibbs energy of reaction (kJ/mol)
C[Si](C)(C)C(CCCl)N=C=O -> C=CC(N=C=O)[Si](C)(C)C + Cl	60.5	15.7
CC(Cl)C(N=C=O)[Si](C)(C)C -> C=CC(N=C=O)[Si](C)(C)C + Cl	69.5	22.7
CCC(N=C=O)[Si](C)(C)C -> C=CC(N=C=O)[Si](C)(C)C + [H][H]	123.0	87.5
C[Si](C)(C)C(CCO)N=C=O -> C=CC(N=C=O)[Si](C)(C)C + O	33.8	-11.8
C=C + CC(N=C=O)[Si](C)(C)C -> C=CC(N=C=O)[Si](C)(C)C + C	-25.2	-20.8
C=CC(N=C=O)[Si](C)(C)CCl + Cl -> C=CC(N=C=O)[Si](C)(C)C + ClCl	102.8	100.7
C[Si](C)(C)C(N=C=O)C1CC=CCC1 -> C=CC(N=C=O)[Si](C)(C)C + C=CC=C	159.5	96.6
C[Si](C)(C)C(N=C=O)C(Br)CBr -> C=CC(N=C=O)[Si](C)(C)C + BrBr	118.2	68.9